Tautomeric equilibria (computed, gas phase, 298.15 K, machine-learned potential, ±0.03 eV):

tautomer A                    tautomer B                    ΔH (A to B) (eV)  ΔG (A to B) (eV)  B at equilibrium (%)
C=CC1Nc2[nH]cnc2CC1OC(F)(F)F  C=CC1Nc2nc[nH]c2CC1OC(F)(F)F  -0.110            -0.108            99